# Bonds broken and formed, computed (isolated molecules, 298.15 K, bond dissociation enthalpies in kcal/mol, ±0.5 kcal/mol)

N#CCC(=O)CBr + ammonia (N) → N#CCC(N)=O + bromomethane (CBr); broken C-C in N#CCC(=O)CBr 83.1, N-H in ammonia (N) 107.2; formed C-N in N#CCC(N)=O 102.6, C-H in bromomethane (CBr) 100.6; ΔH 190.3 - 203.2 = -12.9 kcal/mol